# Vibrations (calculated, isolated molecules, harmonic)

## C[S@](=O)[C@H](Cl)CC(C)(C)C, C7H15ClOS

Harmonic vibrations (cm^-1): 26, 59, 78, 148, 179, 198, 221, 237, 258, 274, 297, 303, 333, 343, 358, 382, 410, 464, 492, 695, 712, 748, 791, 910, 928, 952, 952, 955, 963, 976, 1044, 1062, 1096, 1108, 1170, 1193, 1247, 1274, 1291, 1331, 1350, 1390, 1404, 1408, 1434, 1458, 1471, 1473, 1486, 1490, 1492, 1514, 1516, 1523, 3025, 3027, 3027, 3032, 3048, 3080, 3096, 3102, 3104, 3104, 3107, 3111, 3113, 3154, 3170
Zero-point energy: 557 kJ/mol
Entropy at 298.15 K (vibrations below 60 cm^-1 counted as 60): 468.2 J/(mol K)
Rotational constants (GHz): 1.404, 0.636, 0.508

## C[S@](=O)[C@@H](Cl)CC(F)(F)F, C4H6ClF3OS

Harmonic vibrations (cm^-1): 33, 70, 89, 140, 169, 200, 217, 247, 316, 337, 378, 412, 458, 543, 560, 648, 683, 731, 778, 863, 942, 958, 969, 1087, 1115, 1147, 1190, 1227, 1278, 1303, 1332, 1341, 1418, 1458, 1470, 1482, 3055, 3057, 3109, 3137, 3161, 3169
Zero-point energy: 277 kJ/mol
Entropy at 298.15 K (vibrations below 60 cm^-1 counted as 60): 437.4 J/(mol K)
Rotational constants (GHz): 1.420, 0.638, 0.524

## C[S@](=O)[C@H](Cl)CC(F)F, C4H7ClF2OS

Harmonic vibrations (cm^-1): 52, 61, 93, 119, 171, 201, 256, 269, 310, 346, 361, 490, 498, 573, 697, 719, 785, 895, 952, 970, 1045, 1108, 1120, 1125, 1158, 1196, 1228, 1297, 1333, 1362, 1411, 1443, 1457, 1472, 1477, 3050, 3064, 3104, 3112, 3130, 3158, 3168
Zero-point energy: 298 kJ/mol
Entropy at 298.15 K (vibrations below 60 cm^-1 counted as 60): 429.4 J/(mol K)
Rotational constants (GHz): 1.721, 0.694, 0.570

## C[S@](=O)[C@@H](Cl)CC(F)F, C4H7ClF2OS

Harmonic vibrations (cm^-1): 52, 69, 90, 130, 170, 199, 233, 279, 333, 342, 412, 457, 513, 570, 679, 718, 780, 899, 948, 969, 1049, 1111, 1116, 1124, 1159, 1222, 1241, 1295, 1332, 1367, 1413, 1440, 1458, 1471, 1482, 3054, 3061, 3105, 3110, 3132, 3162, 3167
Zero-point energy: 299 kJ/mol
Entropy at 298.15 K (vibrations below 60 cm^-1 counted as 60): 427.5 J/(mol K)
Rotational constants (GHz): 1.565, 0.723, 0.605

## C[S@](=O)[C@@H](Cl)CC1CC1, C6H11ClOS

Harmonic vibrations (cm^-1): 53, 68, 92, 132, 176, 201, 233, 272, 318, 334, 386, 430, 470, 676, 708, 767, 788, 822, 847, 920, 948, 954, 962, 1012, 1052, 1078, 1087, 1110, 1140, 1159, 1205, 1221, 1229, 1250, 1298, 1329, 1367, 1426, 1459, 1471, 1476, 1485, 1520, 3032, 3054, 3087, 3100, 3141, 3148, 3161, 3167, 3169, 3229, 3243
Zero-point energy: 427 kJ/mol
Entropy at 298.15 K (vibrations below 60 cm^-1 counted as 60): 429.6 J/(mol K)
Rotational constants (GHz): 1.606, 0.768, 0.609

## C[S@](=O)[C@H](Cl)CC1CCC1, C7H13ClOS

Harmonic vibrations (cm^-1): 44, 55, 77, 99, 159, 173, 202, 258, 260, 307, 337, 356, 423, 472, 624, 695, 709, 763, 781, 809, 894, 917, 940, 951, 964, 968, 989, 1034, 1095, 1109, 1124, 1145, 1193, 1203, 1220, 1255, 1262, 1269, 1276, 1299, 1310, 1331, 1361, 1404, 1458, 1471, 1481, 1485, 1492, 1519, 3031, 3048, 3048, 3054, 3063, 3070, 3077, 3089, 3112, 3117, 3134, 3154, 3168
Zero-point energy: 504 kJ/mol
Entropy at 298.15 K (vibrations below 60 cm^-1 counted as 60): 451.5 J/(mol K)
Rotational constants (GHz): 1.638, 0.537, 0.458